# Reaction energies (computed, isolated molecules, 298.15 K, ±0.6 kcal/mol)

reaction                                                                                      ΔH (kcal/mol)  ΔG (kcal/mol)
C[Si](C)(C)CO[SiH2]Br + chlorine (ClCl) = C[Si](C)(CCl)CO[SiH2]Br + hydrogen chloride (Cl)    -25.7          -24.9
C[Si](C)(C)CO[SiH2]Br + chlorine (ClCl) = C[Si](C)(C)C(Cl)O[SiH2]Br + hydrogen chloride (Cl)  -32.5          -31.5